## Calculated conformers (gas phase, atoms numbered as in the SMILES, hydrogens last, ±0.4 kJ/mol)

### CC(=O)/C=C\C=C/[SiH3]

conformer: shape | energy above the lowest (kJ/mol)
1: C1-C2-C4-C5 -178°; C4-C5-C6-C7 177° | 0.0
2: C1-C2-C4-C5 -2°; C4-C5-C6-C7 177° | 8.3
3: C1-C2-C4-C5 -25°; C4-C5-C6-C7 -63° | 21.0

### C=C[C@@H](N)CC1CC1

1: C1-C2-C3-N4 124°; C2-C3-N4-H13 -63°; C2-C3-C5-C6 177°; C3-C5-C6-C7 160° | 0.0
2: C1-C2-C3-N4 124°; C2-C3-N4-H13 -180°; C2-C3-C5-C6 67°; C3-C5-C6-C7 153° | 1.1

### C(=N/c1nc[nH]n1)/[C@@H]1CCc2onnc2C1

1: C1-N2-C3-N4 -41°; N2-C1-C8-C9 -137° | 0.0
2: C1-N2-C3-N4 130°; N2-C1-C8-C9 -135° | 1.7
3: C1-N2-C3-N4 37°; N2-C1-C8-C9 -96° | 2.8
4: C1-N2-C3-N4 -73°; N2-C1-C8-C9 -90° | 5.7

### C(=N\c1nc[nH]n1)/[C@@H]1CCc2onnc2C1

1: C1-N2-C3-N4 5°; N2-C1-C8-C9 -12° | 0.0
2: C1-N2-C3-N4 7°; N2-C1-C8-C9 -10° | 0.0
3: C1-N2-C3-N4 -2°; N2-C1-C8-C9 1° | 2.1
4: C1-N2-C3-N4 -13°; N2-C1-C8-C9 -95° | 7.0

### COc1ccc([C@H]2CC[C@@H](C#N)CC2)cc1

1: C1-O2-C3-C4 180°; C5-C6-C7-C8 -62°; C6 on C7 equatorial; C11 on C10 axial | 0.0
2: C1-O2-C3-C4 -180°; C5-C6-C7-C8 118°; C6 on C7 equatorial; C11 on C10 axial | 0.0
3: C1-O2-C3-C4 1°; C5-C6-C7-C8 123° | 27.1

### COc1ccc([C@H]2CC[C@H](C#N)CC2)cc1

1: C1-O2-C3-C4 -179°; C5-C6-C7-C8 -62°; C6 on C7 equatorial; C11 on C10 equatorial | 0.0
2: C1-O2-C3-C4 0°; C5-C6-C7-C8 -62°; C6 on C7 equatorial; C11 on C10 equatorial | 0.6
3: C1-O2-C3-C4 -179°; C5-C6-C7-C8 -61° | 25.5
4: C1-O2-C3-C4 0°; C5-C6-C7-C8 110° | 28.3
5: C1-O2-C3-C4 -179°; C5-C6-C7-C8 108° | 29.1